Computed geometry (gas phase, Å, at the energy minimum)

31
C13H17N
H -2.257 0.900 1.478
C 2.074 0.846 0.361
H -0.619 -1.987 0.301
H -0.086 1.356 1.951
H 0.469 -0.236 -0.611
H -2.242 -2.433 0.777
C -2.095 -0.476 -0.075
C -1.663 -1.944 -0.009
C -1.848 -2.662 -1.337
H -5.350 0.227 -1.110
H 5.773 2.063 0.507
H 4.871 1.052 -1.569
H -1.246 -2.194 -2.117
H 2.532 0.291 -1.659
C 4.748 1.725 0.465
H -1.689 -0.026 -0.992
C -4.271 0.184 -1.119
C 0.688 0.386 0.247
N -1.597 0.249 1.087
H -2.888 -2.635 -1.660
H -1.544 -3.705 -1.263
C -0.292 0.702 1.113
H 1.997 1.470 2.422
C 2.921 0.725 -0.746
C 3.922 1.839 1.580
H -4.116 -0.772 0.741
C -3.588 -0.361 -0.114
H -3.762 0.596 -1.981
C 4.240 1.158 -0.698
H 4.310 2.263 2.497
C 2.607 1.399 1.533
SMILES: C=C[C@H](CC)N/C=C/c1ccccc1

31
C13H17N
C 0.007 -0.366 2.290
H 1.433 -0.259 -1.352
C -1.013 -1.475 -1.074
H 2.341 -1.537 3.343
C -1.207 0.464 2.622
C 1.264 0.279 2.874
C -1.070 0.741 -4.110
C -2.020 1.032 1.732
H -0.113 -1.350 2.756
H 1.064 0.541 3.914
H 1.436 1.222 2.348
H 0.489 2.030 -4.842
H -1.395 0.606 3.681
C -0.672 -1.467 0.229
C -1.445 -0.169 -3.132
H 0.394 0.243 0.351
H -2.431 -0.614 -3.159
H 2.080 1.385 -3.057
C 0.709 0.049 -2.095
H -2.858 1.632 2.054
H -1.725 -2.228 -1.382
H -1.766 1.001 -4.896
C 0.196 1.320 -4.081
N 0.196 -0.602 0.869
C 2.493 -0.612 2.785
H -1.879 0.904 0.667
H 3.367 -0.112 3.199
H 2.706 -0.878 1.752
C 1.085 0.962 -3.075
H -1.097 -2.217 0.884
C -0.570 -0.523 -2.095
SMILES: C=C[C@H](CC)N/C=C\c1ccccc1

47
C16H27ClN2O
N -1.347 0.680 -2.824
H -0.976 1.222 3.978
H -2.242 0.875 -2.392
H -0.697 -0.462 4.352
H 0.303 -2.929 -5.191
C 1.394 2.266 4.763
H -1.042 -4.389 -3.928
C -0.300 -1.059 -4.279
H 1.834 0.177 4.439
H 0.817 0.497 5.817
C 1.247 2.973 3.415
C -0.252 0.290 -0.622
H -2.301 -0.954 -3.590
H 0.677 1.000 -2.422
H -0.756 -3.669 -1.757
C -0.056 -1.175 -0.991
Cl -2.730 -1.744 -1.082
H 0.929 -1.280 -1.451
H -0.331 1.957 1.494
H 2.536 1.517 2.439
H -0.370 -0.301 -5.057
C 0.123 0.113 2.477
C -0.287 1.105 -1.922
C 0.895 0.771 0.248
H -1.199 0.421 -0.095
C 1.683 2.155 2.198
H -0.429 2.165 -1.711
C -1.073 -1.682 -2.001
H 0.206 3.277 3.273
H 2.029 2.827 1.412
H 0.713 -1.028 -3.878
H -0.735 -0.370 2.001
C -0.226 0.428 3.932
H -0.079 -1.821 -0.111
C -1.313 -0.727 -3.188
H 1.822 3.899 3.455
C -0.613 -2.459 -4.835
C 0.995 0.788 4.781
H -1.293 -2.381 -5.685
C -1.261 -3.337 -3.756
O 2.039 0.703 -0.155
H 2.432 2.342 5.094
H -2.352 -3.225 -3.767
H 0.799 2.808 5.501
C 0.550 1.314 1.619
N -0.700 -2.958 -2.470
H 0.937 -0.620 2.473
SMILES: O=C(C1CCCCCC1)[C@H]1CN[C@H]2CCCN[C@@]2(Cl)C1